**Reaction thermochemistry, calculated (isolated molecules, 298.15 K, machine-learned potential, ±0.7 kcal/mol)**

reaction	type	ΔH (kcal/mol)	Gibbs energy of reaction (kcal/mol)
COC(=O)C(C)CC(C)(O)OC → COC(=O)C(C)CC(C)=O + CO (methanol)	reverse of the addition of methanol to the carbonyl group	6.9	-7.9
COC(=O)C(C)CC(C)(O)C#N → COC(=O)C(C)CC(C)=O + C#N (hydrogen cyanide)	reverse of the addition of hydrogen cyanide to the carbonyl group	11.3	-1.3
COC(=O)C(C)CC(C)=NO + O (water) → COC(=O)C(C)CC(C)=O + NO (hydroxylamine)	reverse of the oxime formation	9.7	7.4
CC(=O)CC(C)C(=O)O + CO (methanol) → COC(=O)C(C)CC(C)=O + O (water)	reverse of the hydrolysis of the C(=O)-O bond	-5.1	-3.8
CN=C(C)CC(C)C(=O)OC + O (water) → COC(=O)C(C)CC(C)=O + CN (methylamine)	reverse of the imine formation with methylamine	-1.2	-2.0
COC(=O)C(C)CC(C)O → COC(=O)C(C)CC(C)=O + [H][H] (hydrogen)	reverse of the hydrogenation of the C=O bond	13.4	3.4
COC(=O)C(CCl)CC(C)=O + Cl (hydrogen chloride) → COC(=O)C(C)CC(C)=O + ClCl (chlorine)	reverse of the chlorination of a saturated carbon	27.9	27.5
CCCC(C)=O + COC(C)=O (methyl acetate) → COC(=O)C(C)CC(C)=O + C (methane)	reverse of the exchange of groups with methane	-4.8	-1.7
CC(CC(F)(F)F)C(=O)OCCl + Cl (hydrogen chloride) → COC(=O)C(C)CC(F)(F)F + ClCl (chlorine)	reverse of the chlorination of a saturated carbon	28.3	27.4
CCC(C)C(=O)OC + FC(F)F (fluoroform) → COC(=O)C(C)CC(F)(F)F + C (methane)	reverse of the exchange of groups with methane	-9.0	-7.0
CCCC(F)(F)F + COC(C)=O (methyl acetate) → COC(=O)C(C)CC(F)(F)F + C (methane)	reverse of the exchange of groups with methane	-2.3	1.1
CC(CC(F)(F)F)C(=O)O + CO (methanol) → COC(=O)C(C)CC(F)(F)F + O (water)	reverse of the hydrolysis of the C(=O)-O bond	-5.4	-4.0
COC(=O)C(C)C(Cl)C(F)(F)F + Cl (hydrogen chloride) → COC(=O)C(C)CC(F)(F)F + ClCl (chlorine)	reverse of the chlorination of a saturated carbon	23.7	22.8
COC(=O)C(C)C(Cl)C(N)=O + Cl (hydrogen chloride) → COC(=O)C(C)CC(N)=O + ClCl (chlorine)	reverse of the chlorination of a saturated carbon	27.0	26.3
CC(CC(N)=O)C(=O)O + CO (methanol) → COC(=O)C(C)CC(N)=O + O (water)	reverse of the hydrolysis of the C(=O)-O bond	-5.2	-4.0
CCC(=O)OC + CCC(N)=O → COC(=O)C(C)CC(N)=O + C (methane)	reverse of the exchange of groups with methane	-5.0	-1.0
COC(=O)C(C)CC(=O)O + N (ammonia) → COC(=O)C(C)CC(N)=O + O (water)	reverse of the hydrolysis of the C(=O)-N bond	-1.1	-0.9
CC(CC(N)=O)C(=O)OCCl + Cl (hydrogen chloride) → COC(=O)C(C)CC(N)=O + ClCl (chlorine)	reverse of the chlorination of a saturated carbon	28.1	27.4
CC(C)CC(N)=O + COC=O (methyl formate) → COC(=O)C(C)CC(N)=O + C (methane)	reverse of the exchange of groups with methane	-10.2	-7.4
COC(=O)C(C)CC(O)Cl + Cl (hydrogen chloride) → COC(=O)C(C)CCO + ClCl (chlorine)	reverse of the chlorination of a saturated carbon	34.9	34.4
COC(=O)C(C)CC=O + [H][H] (hydrogen) → COC(=O)C(C)CCO	reverse of the loss of hydrogen from the alcohol	-16.7	-7.3
C=CC(C)C(=O)OC + O (water) → COC(=O)C(C)CCO	reverse of the loss of water	-10.5	1.4
CC(CCO)C(=O)OCCl + Cl (hydrogen chloride) → COC(=O)C(C)CCO + ClCl (chlorine)	reverse of the chlorination of a saturated carbon	27.1	27.4
CC (ethane) + COC(=O)CCCO → COC(=O)C(C)CCO + C (methane)	reverse of the exchange of groups with methane	-3.4	-2.2
CCC(C)C(=O)OC + CO (methanol) → COC(=O)C(C)CCO + C (methane)	reverse of the exchange of groups with methane	-6.5	-3.7
CC(CCO)C(=O)O + CO (methanol) → COC(=O)C(C)CCO + O (water)	reverse of the hydrolysis of the C(=O)-O bond	-5.2	-3.8
COC(=O)C(C)CCc1ccccc1[N+](=O)[O-] + O (water) → COC(=O)C(C)CCc1ccccc1 + O[N+](=O)[O-] (nitric acid)	reverse of the nitration of the aromatic ring with nitric acid	28.9	26.4
CC(CCc1ccccc1)C(=O)O + CO (methanol) → COC(=O)C(C)CCc1ccccc1 + O (water)	reverse of the hydrolysis of the C(=O)-O bond	-5.1	-3.7
COC(=O)C(C)CCc1ccccc1Cl + Cl (hydrogen chloride) → COC(=O)C(C)CCc1ccccc1 + ClCl (chlorine)	reverse of the chlorination of the aromatic ring	29.9	28.9
COC(=O)C(C)(Cl)CCc1ccccc1 + Cl (hydrogen chloride) → COC(=O)C(C)CCc1ccccc1 + ClCl (chlorine)	reverse of the chlorination of a saturated carbon	28.7	27.3
COC(=O)C(C)CCc1cccc([N+](=O)[O-])c1 + O (water) → COC(=O)C(C)CCc1ccccc1 + O[N+](=O)[O-] (nitric acid)	reverse of the nitration of the aromatic ring with nitric acid	31.6	29.4
COC(=O)C(C)CCc1cccc(Cl)c1 + Cl (hydrogen chloride) → COC(=O)C(C)CCc1ccccc1 + ClCl (chlorine)	reverse of the chlorination of the aromatic ring	29.8	29.0
CCC(C)C(=O)OC + Cc1ccccc1 (toluene) → COC(=O)C(C)CCc1ccccc1 + C (methane)	reverse of the exchange of groups with methane	-3.5	-0.1
COC(=O)C(C)CC(Cl)c1ccccc1 + Cl (hydrogen chloride) → COC(=O)C(C)CCc1ccccc1 + ClCl (chlorine)	reverse of the chlorination of a saturated carbon	30.3	29.6
COC(=O)C(C)(Cl)CF + Cl (hydrogen chloride) → COC(=O)C(C)CF + ClCl (chlorine)	reverse of the chlorination of a saturated carbon	27.6	26.6
CF (fluoromethane) + COC(=O)C(C)C → COC(=O)C(C)CF + C (methane)	reverse of the exchange of groups with methane	-5.2	-3.9
CC(CF)C(=O)OCCl + Cl (hydrogen chloride) → COC(=O)C(C)CF + ClCl (chlorine)	reverse of the chlorination of a saturated carbon	28.4	27.7
CC(CF)C(=O)O + CO (methanol) → COC(=O)C(C)CF + O (water)	reverse of the hydrolysis of the C(=O)-O bond	-5.1	-3.8
CCC(=O)OC + CCN(C)C → COC(=O)C(C)CN(C)C + C (methane)	reverse of the exchange of groups with methane	-4.2	-1.6
COC(=O)C(C)(Cl)CN(C)C + Cl (hydrogen chloride) → COC(=O)C(C)CN(C)C + ClCl (chlorine)	reverse of the chlorination of a saturated carbon	27.6	26.7
CC(CN(C)C)C(=O)O + CO (methanol) → COC(=O)C(C)CN(C)C + O (water)	reverse of the hydrolysis of the C(=O)-O bond	-3.2	-2.7
COC(=O)C(CCl)CN(C)C + Cl (hydrogen chloride) → COC(=O)C(C)CN(C)C + ClCl (chlorine)	reverse of the chlorination of a saturated carbon	27.6	27.1
CCCN(C)C + COC(C)=O (methyl acetate) → COC(=O)C(C)CN(C)C + C (methane)	reverse of the exchange of groups with methane	-4.3	-1.3
COC(=O)C(CCl)CS(C)(=O)=O + Cl (hydrogen chloride) → COC(=O)C(C)CS(C)(=O)=O + ClCl (chlorine)	reverse of the chlorination of a saturated carbon	27.4	26.7
CC(CS(C)(=O)=O)C(=O)OCCl + Cl (hydrogen chloride) → COC(=O)C(C)CS(C)(=O)=O + ClCl (chlorine)	reverse of the chlorination of a saturated carbon	27.4	26.5
CCCS(C)(=O)=O + COC(C)=O (methyl acetate) → COC(=O)C(C)CS(C)(=O)=O + C (methane)	reverse of the exchange of groups with methane	-3.6	0.2
CC(CS(C)(=O)=O)C(=O)O + CO (methanol) → COC(=O)C(C)CS(C)(=O)=O + O (water)	reverse of the hydrolysis of the C(=O)-O bond	-5.4	-4.1
CCC(=O)OC + CCS(C)(=O)=O → COC(=O)C(C)CS(C)(=O)=O + C (methane)	reverse of the exchange of groups with methane	-3.4	-0.1
COC(=O)C(C)CSCCl + Cl (hydrogen chloride) → COC(=O)C(C)CSC + ClCl (chlorine)	reverse of the chlorination of a saturated carbon	28.0	27.0
COC(=O)C(C)CS(C)=O + O (water) → COC(=O)C(C)CSC + OO (hydrogen peroxide)	reverse of the oxidation of the sulfur atom with hydrogen peroxide	52.4	51.0
CCCSC + COC(C)=O (methyl acetate) → COC(=O)C(C)CSC + C (methane)	reverse of the exchange of groups with methane	-3.9	-0.6
CSCC(C)C(=O)OCCl + Cl (hydrogen chloride) → COC(=O)C(C)CSC + ClCl (chlorine)	reverse of the chlorination of a saturated carbon	27.6	27.0
CO (methanol) + CSCC(C)C(=O)O → COC(=O)C(C)CSC + O (water)	reverse of the hydrolysis of the C(=O)-O bond	-5.4	-4.0
COC=O (methyl formate) + CSCC(C)C → COC(=O)C(C)CSC + C (methane)	reverse of the exchange of groups with methane	-9.1	-7.0
COC(=O)C(C)Cc1cccc(Cl)c1 + Cl (hydrogen chloride) → COC(=O)C(C)Cc1ccccc1 + ClCl (chlorine)	reverse of the chlorination of the aromatic ring	29.7	29.0
CC(Cc1ccccc1)C(=O)O + CO (methanol) → COC(=O)C(C)Cc1ccccc1 + O (water)	reverse of the hydrolysis of the C(=O)-O bond	-5.3	-4.0
COC(=O)C(C)Cc1ccc(Cl)cc1 + Cl (hydrogen chloride) → COC(=O)C(C)Cc1ccccc1 + ClCl (chlorine)	reverse of the chlorination of the aromatic ring	29.5	29.0
COC(=O)C(C)Cc1cccc([N+](=O)[O-])c1 + O (water) → COC(=O)C(C)Cc1ccccc1 + O[N+](=O)[O-] (nitric acid)	reverse of the nitration of the aromatic ring with nitric acid	31.1	29.4
CCC(=O)OC + CCc1ccccc1 (ethylbenzene) → COC(=O)C(C)Cc1ccccc1 + C (methane)	reverse of the exchange of groups with methane	-4.6	-1.3
COC(=O)C(C)C(Cl)c1ccccc1 + Cl (hydrogen chloride) → COC(=O)C(C)Cc1ccccc1 + ClCl (chlorine)	reverse of the chlorination of a saturated carbon	28.9	28.3
COC(=O)C(C)(Cl)Cc1ccccc1 + Cl (hydrogen chloride) → COC(=O)C(C)Cc1ccccc1 + ClCl (chlorine)	reverse of the chlorination of a saturated carbon	28.4	27.3
CC(C)Cc1ccccc1 + COC=O (methyl formate) → COC(=O)C(C)Cc1ccccc1 + C (methane)	reverse of the exchange of groups with methane	-9.5	-7.1
CO (methanol) + COC(=O)CC(C)C(=O)O → COC(=O)CC(C)C(=O)OC + O (water)	reverse of the hydrolysis of the C(=O)-O bond	-5.1	-3.8
COC(=O)C(C)CC(=O)OCCl + Cl (hydrogen chloride) → COC(=O)CC(C)C(=O)OC + ClCl (chlorine)	reverse of the chlorination of a saturated carbon	27.2	26.0
CCCC(=O)OC + COC(C)=O (methyl acetate) → COC(=O)CC(C)C(=O)OC + C (methane)	reverse of the exchange of groups with methane	-4.3	-1.2
CO (methanol) + COC(=O)C(C)CC(=O)O → COC(=O)CC(C)C(=O)OC + O (water)	reverse of the hydrolysis of the C(=O)-O bond	-4.9	-3.6
CCC(C)C(=O)OC + COC=O (methyl formate) → COC(=O)CC(C)C(=O)OC + C (methane)	reverse of the exchange of groups with methane	-10.3	-8.1
COC(=O)CC(C)(Cl)C(=O)OC + Cl (hydrogen chloride) → COC(=O)CC(C)C(=O)OC + ClCl (chlorine)	reverse of the chlorination of a saturated carbon	27.6	26.5
CC(CC(=O)OCCl)C(C)(C)C + Cl (hydrogen chloride) → COC(=O)CC(C)C(C)(C)C + ClCl (chlorine)	reverse of the chlorination of a saturated carbon	28.5	27.5
CC(CC(=O)O)C(C)(C)C + CO (methanol) → COC(=O)CC(C)C(C)(C)C + O (water)	reverse of the hydrolysis of the C(=O)-O bond	-4.8	-3.6
CCC(C)C(C)(C)C + COC=O (methyl formate) → COC(=O)CC(C)C(C)(C)C + C (methane)	reverse of the exchange of groups with methane	-11.1	-8.9
COC(=O)CC(C)(Cl)C(C)(C)C + Cl (hydrogen chloride) → COC(=O)CC(C)C(C)(C)C + ClCl (chlorine)	reverse of the chlorination of a saturated carbon	29.5	28.2